## Computed reaction enthalpies from bond strengths (isolated molecules, 298.15 K, bond dissociation enthalpies in kJ/mol, machine-learned potential, ±1.8 kJ/mol)

CC(=O)C#[N+][O-] + F -> CC(=O)F + C#[N+][O-]: ΔH -18.6 kJ/mol
  broken: C-C in CC(=O)C#[N+][O-] 358.4, F-H in F 570.3
  formed: C-F in CC(=O)F 509.2, C-H in C#[N+][O-] 438.1

COC#[N+][O-] + [H][H] -> C + [O-][N+]#CO: ΔH -98.2 kJ/mol
  broken: C-O in COC#[N+][O-] 141.5, H-H in [H][H] 435.4
  formed: C-H in C 438.0, O-H in [O-][N+]#CO 237.1

COC(=O)C#[N+][O-] + C -> COC + O=CC#[N+][O-]: ΔH 124.2 kJ/mol
  broken: O-C in COC(=O)C#[N+][O-] 395.9, C-H in C 438.0
  formed: O-C in COC 349.5, C-H in O=CC#[N+][O-] 360.2